**Geometry, computed (isolated molecules, Å, at the energy minimum)**

CN[C@]1(Cl)CCC[C@H]1[C@@H](N[C@H]1CC[C@@H]1OC)B(O)OC(C)C, C15H30BClN2O3

Rotational constants (GHz): 0.290, 0.196, 0.153

52
C15H30BClN2O3
C 3.1010 3.9843 -2.6187
H -1.1883 1.7962 -2.3919
C 0.3692 -1.9488 3.3990
C 1.3023 2.5831 -2.1645
H 0.0151 -2.4347 2.4918
N 0.3413 1.1906 -0.2841
C 0.7822 1.2435 -1.6584
H -0.5607 0.3835 -3.2766
H 1.3210 1.7736 -4.1807
H 0.2147 -3.6047 -2.5990
O 2.3098 -1.1018 0.3783
H -3.0218 0.1884 0.6859
B 0.9992 -1.3157 0.0930
H -1.9695 1.6082 0.6139
H 2.4658 -0.2208 0.7257
C -1.2549 1.4586 3.2316
H 2.6559 4.8127 -2.0589
H -1.5370 -3.3345 -2.5822
C -0.9766 -0.1406 1.3715
H -0.2293 -0.4162 4.6121
H -1.3063 -1.1691 1.5331
O 2.6913 2.7407 -2.0944
H -3.0955 0.3333 3.1561
C -0.1111 -0.1545 0.0975
C -0.5821 -2.9836 -2.1912
H -1.2447 1.5399 4.3182
H 0.7914 3.4028 -1.6437
H 0.0344 -5.1154 -0.5582
H 1.5263 0.4743 -1.9152
H -0.8332 -0.4233 -0.6847
C -2.2344 0.7324 1.2075
C -0.3917 0.2929 2.7550
H -3.2854 2.0153 2.6448
H -0.4248 -1.9593 -2.5286
C -0.2912 1.3060 -2.7685
H 1.4293 -1.7183 3.2683
H 4.1823 4.0325 -2.5318
H 1.0901 1.4990 0.3233
H 0.2521 -2.6505 4.2208
H -0.7275 -4.5036 0.9131
C -0.7589 -4.4749 -0.1749
N -0.4292 -0.7646 3.6848
C -2.6185 1.1553 2.6213
H -0.8656 2.3842 2.8115
H 2.8209 4.0822 -3.6714
H 0.1629 3.1222 -4.0564
C -0.5629 -3.0600 -0.6770
O 0.7029 -2.6132 -0.2015
H -1.7193 -4.8676 -0.5071
H -1.3571 -2.4273 -0.2708
C 0.6277 2.2971 -3.5236
Cl 1.3888 0.9704 2.6557

CC(C)c1cc(C#N)nc(C=O)c1, C10H10N2O

Rotational constants (GHz): 0.871, 0.645, 0.402

23
C10H10N2O
C 0.1798 -0.9737 1.2786
H -0.8772 0.9655 -1.2755
H 1.0511 -1.3602 1.7888
C 1.8496 1.7832 -0.2575
H 1.7312 -1.2958 -1.8604
H -4.2765 -0.0116 0.0038
H 2.8476 2.0585 -0.5964
N -1.2722 -2.8849 3.8004
C 0.3074 -0.1347 0.1748
C 1.8530 -0.2161 -1.7877
C -0.8722 0.3111 -0.4149
C -3.3731 0.3680 -0.4969
H 1.1269 2.3029 -0.8870
O -3.4190 1.0960 -1.4592
H 2.4113 -0.2112 0.2782
C -1.0924 -1.3201 1.7316
C -2.0931 -0.0929 0.1135
H 1.7236 2.1358 0.7651
C -1.2186 -2.1885 2.8778
N -2.2265 -0.8964 1.1710
H 2.8501 0.0427 -2.1412
C 1.6604 0.2701 -0.3522
H 1.1289 0.2525 -2.4547

N#CC/C=C/c1cccc(Oc2ccccc2)c1, C16H13NO

Rotational constants (GHz): 0.603, 0.232, 0.177

31
C16H13NO
H -1.8222 0.7129 -0.9314
C 0.6875 -0.2894 -0.4836
H 0.4647 -3.1646 2.5537
C 0.3535 0.2205 2.5753
C 3.1899 0.1076 -1.6287
C -1.6264 0.9150 -1.9773
H -2.1199 -0.5419 4.7686
H -3.6131 0.6216 -2.7239
H 3.9720 -0.7919 0.1734
C -2.8266 1.3778 -2.7567
C 3.0967 -0.4745 -0.3738
C 0.7471 -1.0732 2.2488
H -0.2774 -0.4818 -0.0378
H -3.2451 2.2786 -2.3045
O 1.8098 -1.3105 1.4041
C 0.7840 0.3168 -1.7407
C 1.8385 -0.6673 0.1903
H 2.1231 0.9640 -3.2854
H 0.8542 1.0646 2.1230
C -0.4006 0.7624 -2.4844
H -1.3843 -2.8333 4.1871
C -0.6838 0.4037 3.4811
C -1.3153 -0.6915 4.0636
C 0.1295 -2.1740 2.8241
C 2.0441 0.5036 -2.3101
H -0.2352 1.0010 -3.5297
H 4.1619 0.2569 -2.0767
N -2.2797 1.8910 -5.2641
H -0.9929 1.4070 3.7382
C -2.5321 1.6665 -4.1589
C -0.9019 -1.9776 3.7366